Distorted molecules: calculated positions (Å), displacements from the relaxed shape (Å), forces (eV/Å, ±0.009) and work on the way back, half of force times distance (eV); atoms in the order of the SMILES, hydrogens last

CN(C)[C@@H](O)[C@@H](O)CS

C1: at (-0.508, 2.494, 0.005); moved by (0.000, 0.000, 0.000); force (-0.022, 0.010, 0.061); work (0.000)
N2: at (0.319, 1.294, 0.009); moved by (0.000, 0.000, 0.000); force (0.113, 0.073, -0.453); work (0.000)
C3: at (1.238, 1.305, -1.127); moved by (0.000, 0.000, 0.000); force (-1.699, 0.045, -2.606); work (0.000)
C4: at (-0.476, 0.094, 0.087); moved by (0.000, 0.000, 0.000); force (-0.055, -0.098, -0.038); work (0.000)
O5: at (-1.133, -0.135, -1.144); moved by (0.000, 0.000, 0.000); force (-0.023, -0.028, 0.068); work (0.000)
C6: at (0.413, -1.087, 0.508); moved by (0.000, 0.000, 0.000); force (0.011, -0.004, -0.018); work (0.000)
O7: at (1.288, -0.670, 1.534); moved by (0.000, 0.000, 0.000); force (0.001, 0.043, -0.006); work (0.000)
C8: at (-0.369, -2.259, 1.085); moved by (0.000, 0.000, 0.000); force (0.009, -0.004, -0.005); work (0.000)
S9: at (-1.465, -3.121, -0.077); moved by (0.000, 0.000, 0.000); force (-0.005, 0.003, 0.009); work (0.000)
H10: at (0.135, 3.369, 0.074); moved by (0.000, 0.000, 0.000); force (0.003, 0.003, -0.009); work (0.000)
H11: at (-1.116, 2.574, -0.903); moved by (0.000, 0.000, 0.000); force (0.023, -0.027, -0.007); work (0.000)
H12: at (-1.168, 2.482, 0.870); moved by (0.000, 0.000, 0.000); force (0.013, 0.005, -0.005); work (0.000)
H13: at (1.866, 2.191, -1.051); moved by (0.000, 0.000, 0.000); force (-0.121, 0.025, -0.168); work (0.000)
H14: at (1.883, 0.429, -1.099); moved by (0.000, 0.000, 0.000); force (-0.124, -0.008, -0.166); work (0.000)
H15: at (0.607, 1.326, -2.276); moved by (-0.105, 0.004, -0.191); force (1.877, -0.035, 3.305); work (0.414)
H16: at (-1.208, 0.263, 0.886); moved by (0.000, 0.000, 0.000); force (-0.005, 0.005, 0.008); work (0.000)
H17: at (-1.555, -1.004, -1.100); moved by (0.000, 0.000, 0.000); force (0.008, 0.029, 0.007); work (0.000)
H18: at (0.975, -1.430, -0.371); moved by (0.000, 0.000, 0.000); force (-0.006, 0.007, 0.011); work (0.000)
H19: at (1.359, 0.290, 1.418); moved by (0.000, 0.000, 0.000); force (0.012, -0.038, 0.019); work (0.000)
H20: at (-1.016, -1.904, 1.887); moved by (0.000, 0.000, 0.000); force (-0.003, -0.002, 0.003); work (0.000)
H21: at (0.331, -2.970, 1.515); moved by (0.000, 0.000, 0.000); force (-0.009, 0.008, -0.005); work (0.000)
H22: at (-0.509, -3.528, -0.920); moved by (0.000, 0.000, 0.000); force (0.006, -0.009, -0.007); work (0.000)

Sum of the work: 0.414 eV. Energy above the relaxed shape: 0.508 eV

O=C(O)CC(=O)Cc1ccc([N+](=O)[O-])cc1

O1: at (0.999, 2.687, -1.335); moved by (0.000, 0.000, 0.000); force (-0.006, -0.018, 0.008); work (0.000)
C2: at (0.277, 2.011, -2.022); moved by (0.000, 0.000, 0.000); force (-0.012, 0.029, -0.022); work (0.000)
O3: at (-0.838, 2.489, -2.599); moved by (0.000, 0.000, 0.000); force (0.014, -0.019, 0.013); work (0.000)
C4: at (0.471, 0.559, -2.364); moved by (0.000, 0.000, 0.000); force (0.019, 0.004, 0.024); work (0.000)
C5: at (1.761, -0.046, -1.838); moved by (0.000, 0.000, 0.000); force (-0.020, -0.007, -0.046); work (0.000)
O6: at (2.524, -0.592, -2.599); moved by (0.000, 0.000, 0.000); force (0.011, 0.004, 0.008); work (0.000)
C7: at (2.040, 0.018, -0.347); moved by (0.000, 0.000, 0.000); force (-0.013, 0.013, 0.044); work (0.000)
C8: at (0.841, -0.344, 0.487); moved by (0.000, 0.000, 0.000); force (0.027, 0.054, -0.027); work (0.000)
C9: at (0.412, -1.672, 0.546); moved by (0.000, 0.000, 0.000); force (-0.047, -0.063, 0.034); work (0.000)
C10: at (-0.712, -2.026, 1.279); moved by (0.000, 0.000, 0.000); force (0.098, -0.101, -0.093); work (0.000)
C11: at (-1.400, -1.029, 1.953); moved by (0.000, 0.000, 0.000); force (-0.562, -0.864, 0.250); work (0.000)
N12: at (-2.590, -1.392, 2.733); moved by (0.000, 0.000, 0.000); force (-1.576, -3.348, 0.455); work (0.000)
O13: at (-3.173, -0.497, 3.326); moved by (0.000, 0.000, 0.000); force (0.482, -1.958, -0.730); work (0.000)
O14: at (-3.025, -2.920, 2.742); moved by (-0.101, -0.352, 0.000); force (1.730, 6.082, -0.033); work (1.158)
C15: at (-1.000, 0.297, 1.922); moved by (0.000, 0.000, 0.000); force (-0.066, 0.147, 0.069); work (0.000)
C16: at (0.125, 0.632, 1.180); moved by (0.000, 0.000, 0.000); force (0.001, -0.007, 0.012); work (0.000)
H17: at (-0.903, 3.420, -2.349); moved by (0.000, 0.000, 0.000); force (0.001, 0.011, -0.002); work (0.000)
H18: at (-0.381, 0.014, -1.952); moved by (0.000, 0.000, 0.000); force (-0.016, -0.012, 0.002); work (0.000)
H19: at (0.445, 0.440, -3.444); moved by (0.000, 0.000, 0.000); force (-0.001, 0.000, -0.011); work (0.000)
H20: at (2.874, -0.654, -0.155); moved by (0.000, 0.000, 0.000); force (0.001, -0.012, 0.000); work (0.000)
H21: at (2.352, 1.038, -0.124); moved by (0.000, 0.000, 0.000); force (0.001, -0.002, -0.002); work (0.000)
H22: at (0.966, -2.437, 0.017); moved by (0.000, 0.000, 0.000); force (-0.017, 0.015, 0.009); work (0.000)
H23: at (-1.057, -3.047, 1.336); moved by (0.000, 0.000, 0.000); force (-0.059, 0.020, 0.046); work (0.000)
H24: at (-1.562, 1.037, 2.469); moved by (0.000, 0.000, 0.000); force (0.024, 0.038, -0.016); work (0.000)
H25: at (0.453, 1.662, 1.138); moved by (0.000, 0.000, 0.000); force (-0.016, -0.012, 0.006); work (0.000)

Sum of the work: 1.158 eV. Energy above the relaxed shape: 1.835 eV

COc1ccc(/C=C/c2cccc(C)c2)cc1

C1: at (5.371, -0.882, 3.726); moved by (-0.014, -0.017, 0.008); force (-0.458, 1.052, 0.597); work (0.003)
O2: at (4.086, -1.486, 3.576); moved by (-0.036, 0.004, -0.019); force (1.614, -0.625, 1.571); work (0.045)
C3: at (3.275, -0.993, 2.670); moved by (-0.008, 0.002, 0.022); force (-1.314, 1.059, -2.090); work (0.017)
C4: at (3.571, 0.059, 1.801); moved by (-0.012, -0.007, -0.002); force (0.338, 0.372, 0.364); work (0.004)
C5: at (2.633, 0.524, 0.880); moved by (-0.003, 0.042, 0.011); force (-0.438, -1.960, 0.951); work (0.035)
C6: at (1.406, -0.131, 0.761); moved by (0.015, 0.001, 0.009); force (-1.302, 0.310, -0.522); work (0.012)
C7: at (0.441, 0.376, -0.238); moved by (-0.004, 0.014, 0.009); force (-0.795, -1.070, -0.005); work (0.006)
C8: at (-0.834, -0.092, -0.468); moved by (-0.019, -0.027, -0.037); force (2.054, 0.032, 1.729); work (0.052)
C9: at (-1.734, 0.436, -1.445); moved by (0.023, 0.001, -0.010); force (-1.588, -0.485, -0.707); work (0.015)
C10: at (-1.398, 1.324, -2.470); moved by (0.000, -0.015, -0.026); force (1.610, 0.200, 1.254); work (0.018)
C11: at (-2.348, 1.768, -3.327); moved by (-0.005, -0.010, 0.028); force (0.186, 1.008, -1.587); work (0.028)
C12: at (-3.647, 1.316, -3.271); moved by (0.012, -0.010, 0.016); force (-1.246, 0.226, -0.560); work (0.013)
C13: at (-4.062, 0.425, -2.293); moved by (-0.020, 0.004, 0.008); force (0.580, -0.030, 0.318); work (0.005)
C14: at (-5.477, -0.068, -2.197); moved by (-0.029, 0.034, 0.030); force (0.227, -1.299, -1.406); work (0.046)
C15: at (-3.073, -0.014, -1.408); moved by (0.006, -0.004, -0.020); force (-0.035, -0.449, 0.934); work (0.009)
C16: at (1.075, -1.219, 1.607); moved by (-0.041, -0.014, -0.009); force (1.926, 1.176, -0.088); work (0.047)
C17: at (2.023, -1.609, 2.526); moved by (-0.018, 0.021, -0.020); force (-0.180, -1.397, 1.367); work (0.027)
H18: at (5.277, 0.215, 3.963); moved by (-0.001, 0.027, -0.019); force (0.008, -1.047, -0.057); work (0.014)
H19: at (5.916, -1.392, 4.523); moved by (0.014, -0.004, 0.009); force (-0.464, 0.034, -0.060); work (0.004)
H20: at (5.949, -0.965, 2.830); moved by (-0.010, -0.014, 0.037); force (0.275, -0.138, -0.732); work (0.014)
H21: at (4.515, 0.576, 1.863); moved by (-0.019, 0.003, 0.008); force (0.131, -0.033, 0.003); work (0.001)
H22: at (2.900, 1.297, 0.221); moved by (0.022, -0.013, 0.007); force (0.147, 0.968, -0.690); work (0.007)
H23: at (0.857, 1.144, -0.870); moved by (0.030, -0.015, 0.006); force (-0.128, 0.278, -0.189); work (0.005)
H24: at (-1.224, -0.873, 0.226); moved by (-0.016, -0.031, 0.013); force (0.219, 0.667, -0.761); work (0.017)
H25: at (-0.384, 1.744, -2.502); moved by (-0.004, 0.049, 0.019); force (-0.469, -0.309, -0.167); work (0.008)
H26: at (-2.049, 2.487, -4.107); moved by (0.007, 0.009, 0.021); force (-0.302, -0.401, 0.422); work (-0.002)
H27: at (-4.370, 1.687, -4.003); moved by (0.020, 0.010, 0.001); force (0.204, -0.112, 0.272); work (-0.002)
H28: at (-5.497, -1.121, -2.651); moved by (0.002, 0.006, -0.055); force (-0.148, 1.289, 0.790); work (0.018)
H29: at (-5.807, -0.124, -1.160); moved by (0.005, -0.020, 0.040); force (-0.201, 0.099, -0.225); work (0.006)
H30: at (-6.129, 0.540, -2.853); moved by (-0.005, 0.037, -0.024); force (0.147, -0.227, 0.704); work (0.013)
H31: at (-3.344, -0.718, -0.589); moved by (0.022, -0.007, 0.023); force (0.142, 0.515, -0.694); work (0.008)
H32: at (0.156, -1.734, 1.532); moved by (-0.011, -0.015, -0.023); force (-0.742, -0.361, -0.074); work (-0.008)
H33: at (1.839, -2.454, 3.227); moved by (0.010, 0.003, 0.019); force (-0.001, 0.660, -0.661); work (0.005)

Sum of the work: 0.490 eV. Energy above the relaxed shape: 0.492 eV